Acidities of CC(=O)N1CCC(S(C)(=O)=O)C1 (computed, gas phase, 298.15 K, from a machine-learned potential, ±0.02 eV):

ion formed: atom | deprotonation enthalpy (eV)
[CH2-]S(=O)(=O)C1CCN(C(C)=O)C1: C | 15.515
CC(=O)N1CC[C-](S(C)(=O)=O)C1: C | 15.547
[CH2-]C(=O)N1CCC(S(C)(=O)=O)C1: C | 15.806